Computed bonds broken and formed (isolated molecules, 298.15 K, bond dissociation enthalpies in kJ/mol, machine-learned potential, ±1.9 kJ/mol)

CC(=O)NCCl + BrBr (bromine) → CC(=O)NC(Cl)Br + Br (hydrogen bromide); broken C-H in CC(=O)NCCl 392.2, Br-Br in BrBr (bromine) 192.5; formed C-Br in CC(=O)NC(Cl)Br 255.9, H-Br in Br (hydrogen bromide) 364.7; ΔH 584.7 - 620.6 = -35.9 kJ/mol

CN(C)c1cc([N+](=O)[O-])on1 + CCl (chloromethane) → C (methane) + CN(CCl)c1cc([N+](=O)[O-])on1; broken H-C in CN(C)c1cc([N+](=O)[O-])on1 387.8, C-Cl in CCl (chloromethane) 349.7; formed H-C in C (methane) 438.0, C-Cl in CN(CCl)c1cc([N+](=O)[O-])on1 329.7; ΔH 737.5 - 767.7 = -30.2 kJ/mol

NCCC(=O)CO + F (hydrogen fluoride) → O=C(CO)CF + CN (methylamine); broken C-C in NCCC(=O)CO 326.3, F-H in F (hydrogen fluoride) 570.3; formed C-F in O=C(CO)CF 433.4, C-H in CN (methylamine) 387.8; ΔH 896.6 - 821.2 = 75.4 kJ/mol